Bond dissociation enthalpy by substituent, calculated (isolated molecules, 298.15 K, machine-learned potential, ±0.5 kcal/mol)

| substituent | molecule | product | bond dissociation enthalpy (kcal/mol) |
| --- | --- | --- | --- |
| silyl | CC#CCSSC[SiH3] | CC#CC[S] + [SiH3]C[S] | 64.7 |
| H | CC#CCSSC | CC#CC[S] + C[S] | 65.8 |
| isopropyl | CC#CCSSCC(C)C | CC#CC[S] + CC(C)C[S] | 67.2 |
| methyl | CC#CCSSCC | CC#CC[S] + CC[S] | 67.2 |
| bromo | CC#CCSSCBr | CC#CC[S] + [S]CBr | 67.6 |
| chloromethyl | CC#CCSSCCCl | CC#CC[S] + [S]CCCl | 67.8 |
| benzyl | CC#CCSSCCc1ccccc1 | CC#CC[S] + [S]CCc1ccccc1 | 68.6 |
| nitro | CC#CCSSC[N+](=O)[O-] | CC#CC[S] + O=[N+]([O-])C[S] | 68.8 |
| methylsulfonyl | CC#CCSSCS(C)(=O)=O | CC#CC[S] + CS(=O)(=O)C[S] | 68.9 |
| 4-chlorophenyl | CC#CCSSCc1ccc(Cl)cc1 | CC#CC[S] + [S]Cc1ccc(Cl)cc1 | 69.5 |
| 4-nitrophenyl | CC#CCSSCc1ccc([N+](=O)[O-])cc1 | CC#CC[S] + O=[N+]([O-])c1ccc(C[S])cc1 | 69.6 |

| substituent | molecule | product | bond dissociation enthalpy (kcal/mol) |
| --- | --- | --- | --- |
| tert-butyl | CC(C)(C)c1ccc(S(C)(=O)=O)s1 | CC(C)(C)c1c[c]c(S(C)(=O)=O)s1 + [H] | 117.1 |
| mercapto | CS(=O)(=O)c1ccc(S)s1 | CS(=O)(=O)c1[c]cc(S)s1 + [H] | 117.1 |
| bromo | CS(=O)(=O)c1ccc(Br)s1 | CS(=O)(=O)c1[c]cc(Br)s1 + [H] | 117.1 |
| acetoxy | CC(=O)Oc1ccc(S(C)(=O)=O)s1 | CC(=O)Oc1c[c]c(S(C)(=O)=O)s1 + [H] | 117.1 |
| 4-fluorophenyl | CS(=O)(=O)c1ccc(-c2ccc(F)cc2)s1 | CS(=O)(=O)c1[c]cc(-c2ccc(F)cc2)s1 + [H] | 117.3 |
| H | CS(=O)(=O)c1cccs1 | CS(=O)(=O)c1[c]ccs1 + [H] | 117.3 |
| ethynyl | C#Cc1ccc(S(C)(=O)=O)s1 | C#Cc1c[c]c(S(C)(=O)=O)s1 + [H] | 117.5 |
| cyano | CS(=O)(=O)c1ccc(C#N)s1 | CS(=O)(=O)c1[c]cc(C#N)s1 + [H] | 118.0 |

| substituent | molecule | product | bond dissociation enthalpy (kcal/mol) |
| --- | --- | --- | --- |
| methylsulfonyl | C=CCCCS(C)(=O)=O | C=CC[CH]CS(C)(=O)=O + [H] | 98.0 |
| tert-butyl | C=CCCCC(C)(C)C | C=CC[CH]CC(C)(C)C + [H] | 98.6 |
| isopropyl | C=CCCCC(C)C | C=CC[CH]CC(C)C + [H] | 98.6 |
| hydroxymethyl | C=CCCCCO | C=CC[CH]CCO + [H] | 99.0 |
| dimethylamino | C=CCCCN(C)C | C=CC[CH]CN(C)C + [H] | 99.2 |
| allyl | C=CCCCCC=C | C=CC[CH]CCC=C + [H] | 99.2 |
| amino | C=CCCCN | C=CC[CH]CN + [H] | 99.3 |
| 2-oxopropyl | C=CCCCCC(C)=O | C=CC[CH]CCC(C)=O + [H] | 99.3 |
| 2-hydroxyethyl | C=CCCCCCO | C=CC[CH]CCCO + [H] | 99.3 |
| methoxymethyl | C=CCCCCOC | C=CC[CH]CCOC + [H] | 99.5 |
| phenyl | C=CCCCc1ccccc1 | C=CC[CH]Cc1ccccc1 + [H] | 99.5 |
| vinyl | C=CCCCC=C | C=CC[CH]CC=C + [H] | 99.5 |
| acetamido | C=CCCCNC(C)=O | C=CC[CH]CNC(C)=O + [H] | 99.7 |
| nitro | C=CCCC[N+](=O)[O-] | C=CC[CH]C[N+](=O)[O-] + [H] | 99.8 |
| methoxycarbonyl | C=CCCCC(=O)OC | C=CC[CH]CC(=O)OC + [H] | 99.9 |
| trifluoromethyl | C=CCCCC(F)(F)F | C=CC[CH]CC(F)(F)F + [H] | 99.9 |
| cyanomethyl | C=CCCCCC#N | C=CC[CH]CCC#N + [H] | 99.9 |
| acetoxy | C=CCCCOC(C)=O | C=CC[CH]COC(C)=O + [H] | 100.2 |
| methoxy | C=CCCCOC | C=CC[CH]COC + [H] | 100.4 |
| ethynyl | C#CCCCC=C | C#CC[CH]CC=C + [H] | 100.7 |